**Computed bond lengths and angles (isolated molecules, atoms numbered as in the SMILES, hydrogens last)**

CN[C@]1(B(O)O)N[C@@H]1OCN(C)c1ccncc1Br

| bond | length (Å) |
| --- | --- |
| C1-N2 | 1.461 |
| N2-C3 | 1.441 |
| C3-B4 | 1.564 |
| B4-O5 | 1.362 |
| B4-O6 | 1.368 |
| C3-N7 | 1.484 |
| N7-C8 | 1.423 |
| C8-O9 | 1.385 |
| O9-C10 | 1.413 |
| C10-N11 | 1.447 |
| N11-C12 | 1.459 |
| N11-C13 | 1.388 |
| C13:C14 | 1.405 |
| C14:C15 | 1.383 |
| C15:N16 | 1.335 |
| N16:C17 | 1.334 |
| C17:C18 | 1.389 |
| C18-Br19 | 1.892 |
| C8-C3 | 1.513 |
| C18:C13 | 1.409 |

| angle | value (degrees) |
| --- | --- |
| C1-N2-C3 | 111.9 |
| N2-C3-B4 | 119.7 |
| N2-C3-N7 | 112.6 |
| N2-C3-C8 | 117.8 |
| B4-C3-N7 | 118.9 |
| B4-C3-C8 | 115.6 |
| N7-C3-C8 | 56.7 |
| C3-B4-O5 | 117.8 |
| C3-B4-O6 | 117.1 |
| O5-B4-O6 | 125.1 |
| C3-N7-C8 | 62.7 |
| N7-C8-O9 | 114.7 |
| N7-C8-C3 | 60.6 |
| O9-C8-C3 | 121.9 |

CN[C@]1(Br)[C@H](F)CO[C@H]2CN[C@H](CN)[C@@]21Cl

| bond | length (Å) |
| --- | --- |
| C1-N2 | 1.457 |
| N2-C3 | 1.395 |
| C3-Br4 | 2.065 |
| C3-C5 | 1.537 |
| C5-F6 | 1.382 |
| C5-C7 | 1.536 |
| C7-O8 | 1.420 |
| O8-C9 | 1.399 |
| C9-C10 | 1.516 |
| C10-N11 | 1.473 |
| N11-C12 | 1.476 |
| C12-C13 | 1.523 |
| C13-N14 | 1.468 |
| C12-C15 | 1.575 |
| C15-Cl16 | 1.806 |
| C15-C3 | 1.540 |
| C15-C9 | 1.541 |

| angle | value (degrees) |
| --- | --- |
| C1-N2-C3 | 121.3 |
| N2-C3-Br4 | 111.9 |
| N2-C3-C5 | 113.2 |
| N2-C3-C15 | 110.4 |
| Br4-C3-C5 | 105.8 |
| Br4-C3-C15 | 109.3 |
| C5-C3-C15 | 105.9 |
| C3-C5-F6 | 110.9 |
| C3-C5-C7 | 110.8 |
| F6-C5-C7 | 106.3 |
| C5-C7-O8 | 113.3 |
| C7-O8-C9 | 109.1 |
| O8-C9-C10 | 118.7 |
| O8-C9-C15 | 112.2 |

CN[C@]1(Br)[C@H](F)CO[C@H]2CN[C@@H](CN)[C@]21Cl

| bond | length (Å) |
| --- | --- |
| C1-N2 | 1.461 |
| N2-C3 | 1.401 |
| C3-Br4 | 2.057 |
| C3-C5 | 1.529 |
| C5-F6 | 1.380 |
| C5-C7 | 1.520 |
| C7-O8 | 1.413 |
| O8-C9 | 1.420 |
| C9-C10 | 1.518 |
| C10-N11 | 1.469 |
| N11-C12 | 1.466 |
| C12-C13 | 1.533 |
| C13-N14 | 1.465 |
| C12-C15 | 1.547 |
| C15-Cl16 | 1.807 |
| C15-C3 | 1.545 |
| C15-C9 | 1.543 |

| angle | value (degrees) |
| --- | --- |
| C1-N2-C3 | 121.1 |
| N2-C3-Br4 | 111.7 |
| N2-C3-C5 | 112.1 |
| N2-C3-C15 | 110.1 |
| Br4-C3-C5 | 106.3 |
| Br4-C3-C15 | 107.7 |
| C5-C3-C15 | 108.7 |
| C3-C5-F6 | 111.0 |
| C3-C5-C7 | 109.3 |
| F6-C5-C7 | 108.7 |
| C5-C7-O8 | 109.1 |
| C7-O8-C9 | 112.4 |
| O8-C9-C10 | 108.1 |
| O8-C9-C15 | 109.7 |